## Bond lengths and angles (calculated, gas phase, atoms numbered as in the SMILES, hydrogens last)

### O=C(/C(=C\S)n1nc(Br)nc1Cl)c1cc2ncccc2cn1

bond: length (Å)
O1=C2: 1.223
C2-C3: 1.476
C3=C4: 1.351
C4-S5: 1.718
C3-N6: 1.419
N6:N7: 1.366
N7:C8: 1.316
C8-Br9: 1.856
C8:N10: 1.356
N10:C11: 1.312
C11-Cl12: 1.690
C2-C13: 1.497
C13:C14: 1.371
C14:C15: 1.411
C15:N16: 1.363
N16:C17: 1.313
C17:C18: 1.417
C18:C19: 1.368
C19:C20: 1.412
C20:C21: 1.418
C21:N22: 1.309
C11:N6: 1.347
N22:C13: 1.362
C20:C15: 1.411

angle: value (degrees)
O1-C2-C3: 121.1
O1-C2-C13: 119.5
C3-C2-C13: 119.4
C2-C3-C4: 125.5
C2-C3-N6: 117.4
C4-C3-N6: 117.1
C3-C4-S5: 130.3
C3-N6-N7: 120.2
C3-N6-C11: 130.1
N7-N6-C11: 108.7
N6-N7-C8: 101.7
N7-C8-Br9: 121.2
N7-C8-N10: 116.6
Br9-C8-N10: 122.2

### O=C(/C(=N/O)c1cccnc1)c1csnc1C(F)(F)F

bond: length (Å)
O1=C2: 1.212
C2-C3: 1.497
C3=N4: 1.286
N4-O5: 1.377
C3-C6: 1.473
C6:C7: 1.394
C7:C8: 1.385
C8:C9: 1.389
C9:N10: 1.335
N10:C11: 1.332
C2-C12: 1.493
C12:C13: 1.372
C13:S14: 1.691
S14:N15: 1.635
N15:C16: 1.315
C16-C17: 1.509
C17-F18: 1.334
C17-F19: 1.327
C17-F20: 1.342
C11:C6: 1.397
C16:C12: 1.423

angle: value (degrees)
O1-C2-C3: 121.1
O1-C2-C12: 120.5
C3-C2-C12: 118.3
C2-C3-N4: 112.6
C2-C3-C6: 119.4
N4-C3-C6: 128.0
C3-N4-O5: 113.5
C3-C6-C7: 120.1
C3-C6-C11: 121.8
C7-C6-C11: 118.1
C6-C7-C8: 118.7
C7-C8-C9: 118.6
C8-C9-N10: 123.6
C9-N10-C11: 117.3

### O=C([C@@H](Br)CO)N(B(O)O)[C@@H]1CCO1

bond: length (Å)
O1=C2: 1.223
C2-C3: 1.518
C3-Br4: 1.951
C3-C5: 1.519
C5-O6: 1.411
C2-N7: 1.380
N7-B8: 1.470
B8-O9: 1.362
B8-O10: 1.351
N7-C11: 1.468
C11-C12: 1.532
C12-C13: 1.531
C13-O14: 1.457
O14-C11: 1.437

angle: value (degrees)
O1-C2-C3: 119.3
O1-C2-N7: 119.9
C3-C2-N7: 120.8
C2-C3-Br4: 108.0
C2-C3-C5: 111.1
Br4-C3-C5: 108.3
C3-C5-O6: 110.4
C2-N7-B8: 126.8
C2-N7-C11: 109.8
B8-N7-C11: 123.3
N7-B8-O9: 118.7
N7-B8-O10: 122.4
O9-B8-O10: 118.9
N7-C11-C12: 116.6

### O=C([C@@H](CBr)OC(F)(F)F)N1[C@@H](F)O[C@H]([N+](=O)[O-])[C@@H]1F

bond: length (Å)
O1=C2: 1.208
C2-C3: 1.529
C3-C4: 1.514
C4-Br5: 1.931
C3-O6: 1.427
O6-C7: 1.349
C7-F8: 1.327
C7-F9: 1.339
C7-F10: 1.317
C2-N11: 1.382
N11-C12: 1.443
C12-F13: 1.364
C12-O14: 1.380
O14-C15: 1.391
C15-N16: 1.502
N16=O17: 1.221
N16-O18: 1.208
C15-C19: 1.533
C19-F20: 1.380
C19-N11: 1.426

angle: value (degrees)
O1-C2-C3: 118.8
O1-C2-N11: 120.8
C3-C2-N11: 120.4
C2-C3-C4: 109.4
C2-C3-O6: 113.7
C4-C3-O6: 108.2
C3-C4-Br5: 110.6
C3-O6-C7: 115.0
O6-C7-F8: 112.5
O6-C7-F9: 111.6
O6-C7-F10: 107.8
F8-C7-F9: 107.1
F8-C7-F10: 109.1
F9-C7-F10: 108.6